**Geometry, calculated (isolated molecules, Å, at the energy minimum)**

12
C4H4BrNO2
H -0.5912 1.4658 1.5904
C -0.9860 0.4662 1.7684
Br 2.8579 -0.3313 -2.4975
O -0.9183 -0.8088 -1.4994
C -0.4957 -0.2526 -0.3648
H -1.8540 0.5175 2.4140
H 1.4645 0.4878 0.3311
O -1.4413 -0.1108 0.5458
N 0.1763 -0.9082 -2.3838
C 0.8334 0.0409 -0.4112
C 1.1738 -0.4036 -1.7123
H -0.2195 -0.1628 2.2193
SMILES: COc1cc(Br)no1

13
C5H4N2O2
C -0.6696 0.3113 2.4707
C -0.1646 -0.1442 0.2475
C 0.5769 -0.0484 -1.7815
O 0.9510 1.0719 -1.1350
C -0.1336 -0.8700 -0.9758
H -1.1418 1.2632 2.2382
H -0.5662 -1.8263 -1.2001
H 0.3735 0.4798 2.7279
N 0.4689 1.0012 0.1701
O -0.7654 -0.5750 1.3490
C 0.9736 -0.1758 -3.1415
H -1.1892 -0.1880 3.2791
N 1.2864 -0.2996 -4.2486
SMILES: COc1cc(C#N)on1

15
C5H5NO4
N -1.3729 -1.1511 -0.7577
C 0.4289 1.5381 2.3751
H -1.2155 -2.1165 -2.6289
H 1.3400 0.6315 -0.1690
O -1.6268 -0.5957 0.4896
H 0.5768 2.3403 1.6536
O 1.4515 -0.7622 -2.7975
H 1.3216 0.9172 2.4329
C 0.3781 -1.1309 -2.4143
C -0.5731 0.1588 0.8299
H 0.1944 1.9493 3.3489
O -0.6990 0.7434 2.0039
C -0.1905 -0.7088 -1.1053
C 0.3881 0.1394 -0.1349
O -0.4017 -1.9527 -3.1266
SMILES: COc1cc(C(=O)O)no1

14
C5H5NO3
H -0.1123 -0.5028 2.6039
C -1.1033 -0.7546 2.2287
O 2.5864 -0.4749 -2.1911
O -1.1951 1.3601 -0.5730
H 0.9544 -0.9611 0.2740
C 0.6145 0.5227 -1.3749
C -0.7764 0.4075 0.2704
O -1.5569 0.2507 1.3226
H -1.8190 -0.7675 3.0412
C 0.3708 -0.1774 -0.1673
H 1.6924 1.0356 -3.1983
C 1.7182 0.3530 -2.3370
N -0.2954 1.4326 -1.6324
H -1.0782 -1.7240 1.7333
SMILES: COc1cc(C=O)no1

20
C6H10N2O2
C 2.3279 0.0771 -0.3325
O -1.9817 0.8505 0.8010
C 0.0479 0.7208 0.0408
H 0.9938 3.1362 0.0359
H -2.4660 -2.4076 -1.1857
H -0.1563 -1.4235 -0.6668
O -2.8842 -1.1398 0.3998
H 1.9899 -0.7846 -0.9015
N 1.3124 1.1115 -0.3354
H 2.5899 -0.2501 0.6805
H -3.6358 -2.9708 0.0328
H -1.8962 -2.9606 0.4116
C 1.7559 2.3827 0.2086
H 1.9419 2.3260 1.2866
C -1.8117 -0.3675 0.3049
N -0.7636 1.5607 0.6476
H 2.6736 2.6726 -0.2981
C -2.6982 -2.4507 -0.1218
H 3.2223 0.4673 -0.8128
C -0.5619 -0.5502 -0.1956
SMILES: COc1cc(N(C)C)no1